## Computed conformers (isolated molecules, atoms numbered as in the SMILES, hydrogens last, from a machine-learned potential, ±0.1 kcal/mol)

### O=S(=O)(Nc1ncno1)[C@@H]1OCCC[C@@H]1CO

| conformer | shape | relative energy (kcal/mol) |
| --- | --- | --- |
| 1 | O1-S2-N4-C5 179°; S2-N4-C5-N6 143°; O1-S2-C10-O11 160°; C14-C15-C16-O17 169°; C15-C16-O17-H30 -35°; S2 on C10 equatorial; C16 on C15 axial; hydrogen bond N4-H···O17 1.89 Å | 0.00 |
| 2 | O1-S2-N4-C5 -176°; S2-N4-C5-N6 -2°; O1-S2-C10-O11 58°; C14-C15-C16-O17 -46°; C15-C16-O17-H30 -87°; S2 on C10 axial; C16 on C15 equatorial; hydrogen bond O17-H···O3 2.02 Å | 0.16 |
| 3 | O1-S2-N4-C5 54°; S2-N4-C5-N6 169°; O1-S2-C10-O11 -164°; C14-C15-C16-O17 -47°; C15-C16-O17-H30 -88°; S2 on C10 axial; C16 on C15 equatorial; hydrogen bond O17-H···O1 2.03 Å | 0.94 |
| 4 | O1-S2-N4-C5 56°; S2-N4-C5-N6 166°; O1-S2-C10-O11 -166°; C14-C15-C16-O17 153°; C15-C16-O17-H30 85°; S2 on C10 equatorial; C16 on C15 axial; hydrogen bond O17-H···O3 2.02 Å | 1.62 |
| 5 | O1-S2-N4-C5 -178°; S2-N4-C5-N6 138°; O1-S2-C10-O11 170°; C14-C15-C16-O17 157°; C15-C16-O17-H30 -173°; S2 on C10 equatorial; C16 on C15 axial; hydrogen bond N4-H···O17 1.86 Å | 1.63 |

### O=S(=O)(Nc1ncno1)c1cccc2n[nH]nc12

| conformer | shape | relative energy (kcal/mol) |
| --- | --- | --- |
| 1 | O1-S2-N4-C5 168°; S2-N4-C5-N6 14°; O1-S2-C10-C11 121° | 0.00 |
| 2 | O1-S2-N4-C5 58°; S2-N4-C5-N6 154°; O1-S2-C10-C11 11° | 0.14 |

### O=S(=O)(Nc1ncns1)[C@@H](CCc1cnn[nH]1)[C@@H]1CCCNC1

| conformer | shape | relative energy (kcal/mol) |
| --- | --- | --- |
| 1 | O1-S2-N4-C5 -44°; S2-N4-C5-N6 -156°; O1-S2-C10-C11 161°; S2-C10-C11-C12 -95°; C10-C11-C12-C13 -56°; C10 on C18 equatorial | 0.00 |
| 2 | O1-S2-N4-C5 129°; S2-N4-C5-N6 -180°; O1-S2-C10-C11 68°; S2-C10-C11-C12 -62°; C10-C11-C12-C13 -57°; C10 on C18 equatorial; hydrogen bond N17-H···O1 2.09 Å | 0.31 |
| 3 | O1-S2-N4-C5 -148°; S2-N4-C5-N6 -165°; O1-S2-C10-C11 173°; S2-C10-C11-C12 -86°; C10-C11-C12-C13 174°; C10 on C18 equatorial | 0.61 |
| 4 | O1-S2-N4-C5 -176°; S2-N4-C5-N6 -157°; O1-S2-C10-C11 -44°; S2-C10-C11-C12 -156°; C10-C11-C12-C13 -179°; C10 on C18 equatorial | 0.74 |
| 5 | O1-S2-N4-C5 170°; S2-N4-C5-N6 29°; O1-S2-C10-C11 -82°; S2-C10-C11-C12 36°; C10-C11-C12-C13 73°; C10 on C18 equatorial; hydrogen bond N17-H···O1 2.10 Å | 2.60 |